# Enthalpies of homolysis of CSc1cccc(C(=O)OCOC(C)=O)c1 (computed, gas phase, 298.15 K, ±0.03 eV)

bond: radicals formed | enthalpy of homolysis (eV)
C-H: CSc1cc[c]c(C(=O)OCOC(C)=O)c1 + [H] (hydrogen atom) | 4.979
C-H: CSc1[c]ccc(C(=O)OCOC(C)=O)c1 + [H] (hydrogen atom) | 4.917
C-H: CSc1[c]c(C(=O)OCOC(C)=O)ccc1 + [H] (hydrogen atom) | 4.914
C-H: CSc1c[c]cc(C(=O)OCOC(C)=O)c1 + [H] (hydrogen atom) | 4.900
C-C: CSc1c[c]ccc1 + CC(=O)OCO[C]=O | 4.695
C-H: CSc1cccc(C(=O)O[CH]OC(C)=O)c1 + [H] (hydrogen atom) | 4.410
C-H: [CH2]C(=O)OCOC(=O)c1cccc(SC)c1 + [H] (hydrogen atom) | 4.273
C-O: CSc1cccc([C]=O)c1 + CC(=O)OC[O] | 4.209
C-O: CSc1cccc(C(=O)OC[O])c1 + C[C]=O (acetyl radical) | 4.198
C-C: CSc1cccc(C(=O)OCO[C]=O)c1 + [CH3] (methyl radical) | 4.140
C-H: [CH2]Sc1cccc(C(=O)OCOC(C)=O)c1 + [H] (hydrogen atom) | 4.099
C-O: CSc1cccc(C([O])=O)c1 + [CH2]OC(C)=O | 3.916
C-O: [CH2]OC(=O)c1cccc(SC)c1 + CC([O])=O | 3.886
C-S: C[S] + CC(=O)OCOC(=O)c1c[c]ccc1 | 3.773
C-S: [CH3] (methyl radical) + CC(=O)OCOC(=O)c1cccc([S])c1 | 2.979